Conformers, computed (isolated molecules, atoms numbered as in the SMILES, hydrogens last, ±0.4 kJ/mol):

CC(=O)[C@@H](C=O)/C=C\[Si](C)(C)C:

conformer: shape | relative energy (kJ/mol)
- 1: C1-C2-C4-C5 130°; C2-C4-C5-O6 -127°; C2-C4-C7-C8 129°; C7-C8-Si9-C10 -60° | 0.0
- 2: C1-C2-C4-C5 118°; C2-C4-C5-O6 -120°; C2-C4-C7-C8 134°; C7-C8-Si9-C10 178° | 0.2
- 3: C1-C2-C4-C5 -83°; C2-C4-C5-O6 94°; C2-C4-C7-C8 101°; C7-C8-Si9-C10 -175° | 3.4
- 4: C1-C2-C4-C5 -97°; C2-C4-C5-O6 114°; C2-C4-C7-C8 96°; C7-C8-Si9-C10 -172° | 3.5
- 5: C1-C2-C4-C5 78°; C2-C4-C5-O6 -1°; C2-C4-C7-C8 139°; C7-C8-Si9-C10 59° | 5.2

CN(C)[C@@H]1CCCC[C@@H]1C(F)(F)F:

- 1: C1-N2-C4-C5 -169°; C8-C9-C10-F11 42°; N2 on C4 equatorial; C10 on C9 axial | 0.0
- 2: C1-N2-C4-C5 36°; C8-C9-C10-F11 166°; N2 on C4 equatorial; C10 on C9 axial | 4.4
- 3: C1-N2-C4-C5 -53°; C8-C9-C10-F11 171° | 21.1
- 4: C1-N2-C4-C5 -86°; C8-C9-C10-F11 -66° | 25.3
- 5: C1-N2-C4-C5 74°; C8-C9-C10-F11 61° | 27.5